Computed enthalpies of isomers of C8H17NO2 (gas phase, 298.15 K, from a machine-learned potential, ±0.2 kcal/mol)

isomer	enthalpy above the lowest of these (kcal/mol)
CC(C)(C)[C@@](N)(O)C[C@@H]1CO1	0.0
CC(C)(C)[C@@](N)(O)C[C@H]1CO1	0.4